## Computed proton affinities (gas phase, 298.15 K, ±1.9 kJ/mol)

### CCC1COOO1

| ion formed | atom | proton affinity (kJ/mol) |
| --- | --- | --- |
| CCC1CO[OH+]O1 | O | 705.4 |

### CCC=CC(=O)CN

| ion formed | atom | proton affinity (kJ/mol) |
| --- | --- | --- |
| CCC=CC(=O)C[NH3+] | N | 930.3 |
| CCC=CC(=[OH+])CN | O | 914.4 |

### NCc1ccc2cc[nH]c2c1

| ion formed | atom | proton affinity (kJ/mol) |
| --- | --- | --- |
| [NH3+]Cc1ccc2cc[nH]c2c1 | N | 943.2 |